# Enthalpies of homolysis of CC(=O)c1cnc(CNc2ncc3n[nH]nc3n2)[nH]1, calculated (isolated molecules, 298.15 K, ±0.7 kcal/mol)

bond: radicals formed | enthalpy of homolysis (kcal/mol)
C-C: methyl radical, [CH3] + O=[C]c1cnc(CNc2ncc3n[nH]nc3n2)[nH]1 | 86.8
C-C: acetyl radical, C[C]=O + [c]1cnc(CNc2ncc3n[nH]nc3n2)[nH]1 | 109.1
C-C: CC(=O)c1cn[c][nH]1 + [CH2]Nc1ncc2n[nH]nc2n1 | 104.0
C-N: [CH2]c1ncc(C(C)=O)[nH]1 + [NH]c1ncc2n[nH]nc2n1 | 77.4
C-N: CC(=O)c1cnc(C[NH])[nH]1 + [c]1ncc2n[nH]nc2n1 | 111.5
C-H: [CH2]C(=O)c1cnc(CNc2ncc3n[nH]nc3n2)[nH]1 + hydrogen atom, [H] | 96.4
C-H: CC(=O)c1[c]nc(CNc2ncc3n[nH]nc3n2)[nH]1 + hydrogen atom, [H] | 116.9
C-H: CC(=O)c1cnc([CH]Nc2ncc3n[nH]nc3n2)[nH]1 + hydrogen atom, [H] | 80.9
N-H: CC(=O)c1cnc(C[N]c2ncc3n[nH]nc3n2)[nH]1 + hydrogen atom, [H] | 103.9
C-H: CC(=O)c1cnc(CNc2n[c]c3n[nH]nc3n2)[nH]1 + hydrogen atom, [H] | 106.1
N-H: CC(=O)c1cnc(CNc2ncc3c(n2)=N[N]N=3)[nH]1 + hydrogen atom, [H] | 100.9
N-H: CC(=O)C1=CN=C(CNc2ncc3n[nH]nc3n2)[N]1 + hydrogen atom, [H] | 101.1